Conformers (computed, gas phase, atoms numbered as in the SMILES, hydrogens last, ±0.4 kJ/mol)

CC(C)(C)CC(=N)OCc1ccc(C#N)cc1:

{"conformer": "1", "shape": "C1-C2-C5-C6 58°; C2-C5-C6-N7 87°; C5-C6-O8-C9 175°; C6-O8-C9-C10 -81°; O8-C9-C10-C11 109°", "relative_energy_kj_per_mol": 0.00}
{"conformer": "2", "shape": "C1-C2-C5-C6 -63°; C2-C5-C6-N7 89°; C5-C6-O8-C9 -179°; C6-O8-C9-C10 82°; O8-C9-C10-C11 -112°", "relative_energy_kj_per_mol": 3.69}
{"conformer": "3", "shape": "C1-C2-C5-C6 -61°; C2-C5-C6-N7 90°; C5-C6-O8-C9 180°; C6-O8-C9-C10 84°; O8-C9-C10-C11 74°", "relative_energy_kj_per_mol": 3.84}
{"conformer": "4", "shape": "C1-C2-C5-C6 178°; C2-C5-C6-N7 87°; C5-C6-O8-C9 177°; C6-O8-C9-C10 179°; O8-C9-C10-C11 122°", "relative_energy_kj_per_mol": 4.82}
{"conformer": "5", "shape": "C1-C2-C5-C6 63°; C2-C5-C6-N7 -89°; C5-C6-O8-C9 -177°; C6-O8-C9-C10 178°; O8-C9-C10-C11 88°", "relative_energy_kj_per_mol": 5.04}

CC(=O)Oc1cccc(CC(F)(F)F)c1:

{"conformer": "1", "shape": "C1-C2-O4-C5 -180°; C2-O4-C5-C6 124°; C8-C9-C10-C11 89°; C9-C10-C11-F12 -180°", "relative_energy_kj_per_mol": 0.00}
{"conformer": "2", "shape": "C1-C2-O4-C5 178°; C2-O4-C5-C6 119°; C8-C9-C10-C11 90°; C9-C10-C11-F12 179°", "relative_energy_kj_per_mol": 0.14}
{"conformer": "3", "shape": "C1-C2-O4-C5 178°; C2-O4-C5-C6 118°; C8-C9-C10-C11 96°; C9-C10-C11-F12 -179°", "relative_energy_kj_per_mol": 0.25}
{"conformer": "4", "shape": "C1-C2-O4-C5 180°; C2-O4-C5-C6 -69°; C8-C9-C10-C11 -88°; C9-C10-C11-F12 -180°", "relative_energy_kj_per_mol": 0.76}

C[C@@H]1C[C@H](C)[C@@H](C)C[C@@H]1OC(F)(F)F:

{"conformer": "1", "shape": "C8-C9-O10-C11 104°; C9-O10-C11-F12 -178°; C1 on C2 equatorial; C5 on C4 equatorial; C7 on C6 equatorial; O10 on C9 axial", "relative_energy_kj_per_mol": 0.00}
{"conformer": "2", "shape": "C8-C9-O10-C11 69°; C9-O10-C11-F12 42°; C1 on C2 equatorial; C5 on C4 equatorial; C7 on C6 equatorial; O10 on C9 axial", "relative_energy_kj_per_mol": 3.44}
{"conformer": "3", "shape": "C8-C9-O10-C11 145°; C9-O10-C11-F12 -63°", "relative_energy_kj_per_mol": 27.95}
{"conformer": "4", "shape": "C8-C9-O10-C11 -40°; C9-O10-C11-F12 -179°; C1 on C2 equatorial; C5 on C4 equatorial; C7 on C6 equatorial; O10 on C9 axial", "relative_energy_kj_per_mol": 30.38}
{"conformer": "5", "shape": "C8-C9-O10-C11 135°; C9-O10-C11-F12 -62°", "relative_energy_kj_per_mol": 31.25}

COCC(=O)[C@@H](O)C1CCC1:

{"conformer": "1", "shape": "C1-O2-C3-C4 176°; O2-C3-C4-O5 157°; C3-C4-C6-O7 175°; C4-C6-O7-H18 7°; C4-C6-C8-C9 -64°; hydrogen bond O7-H···O5 2.00 Å", "relative_energy_kj_per_mol": 0.00}
{"conformer": "2", "shape": "C1-O2-C3-C4 -77°; O2-C3-C4-O5 152°; C3-C4-C6-O7 176°; C4-C6-O7-H18 7°; C4-C6-C8-C9 -63°; hydrogen bond O7-H···O5 1.99 Å", "relative_energy_kj_per_mol": 0.76}
{"conformer": "3", "shape": "C1-O2-C3-C4 175°; O2-C3-C4-O5 150°; C3-C4-C6-O7 170°; C4-C6-O7-H18 13°; C4-C6-C8-C9 77°; hydrogen bond O7-H···O5 2.02 Å", "relative_energy_kj_per_mol": 4.97}
{"conformer": "4", "shape": "C1-O2-C3-C4 -73°; O2-C3-C4-O5 146°; C3-C4-C6-O7 167°; C4-C6-O7-H18 17°; C4-C6-C8-C9 73°; hydrogen bond O7-H···O5 2.04 Å", "relative_energy_kj_per_mol": 5.44}
{"conformer": "5", "shape": "C1-O2-C3-C4 -78°; O2-C3-C4-O5 13°; C3-C4-C6-O7 -178°; C4-C6-O7-H18 -4°; C4-C6-C8-C9 -63°; hydrogen bond O7-H···O5 1.98 Å", "relative_energy_kj_per_mol": 5.48}

O=C(O)CC(=O)C[C@@H](O)F:

{"conformer": "1", "shape": "O1-C2-O3-H11 -1°; O1-C2-C4-C5 -2°; C2-C4-C5-O6 122°; C4-C5-C7-C8 -126°; C5-C7-C8-O9 -61°; hydrogen bond O9-H···O6 1.95 Å", "relative_energy_kj_per_mol": 0.00}
{"conformer": "2", "shape": "O1-C2-O3-H11 -1°; O1-C2-C4-C5 -11°; C2-C4-C5-O6 -83°; C4-C5-C7-C8 -59°; C5-C7-C8-O9 -57°; hydrogen bond O9-H···O1 1.89 Å", "relative_energy_kj_per_mol": 2.15}
{"conformer": "3", "shape": "O1-C2-O3-H11 0°; O1-C2-C4-C5 -8°; C2-C4-C5-O6 -116°; C4-C5-C7-C8 -168°; C5-C7-C8-O9 -53°; hydrogen bond O9-H···O6 1.96 Å", "relative_energy_kj_per_mol": 5.91}
{"conformer": "4", "shape": "O1-C2-O3-H11 0°; O1-C2-C4-C5 -145°; C2-C4-C5-O6 108°; C4-C5-C7-C8 -122°; C5-C7-C8-O9 -62°; hydrogen bond O9-H···O6 1.96 Å", "relative_energy_kj_per_mol": 6.30}
{"conformer": "5", "shape": "O1-C2-O3-H11 -176°; O1-C2-C4-C5 163°; C2-C4-C5-O6 18°; C4-C5-C7-C8 -142°; C5-C7-C8-O9 -60°; hydrogen bond O3-H···O6 1.77 Å; hydrogen bond O9-H···O6 1.98 Å", "relative_energy_kj_per_mol": 6.70}

CN(C)c1ncccc1CO:

{"conformer": "1", "shape": "C1-N2-C4-N5 19°; C8-C9-C10-O11 -132°; C9-C10-O11-H23 -43°", "relative_energy_kj_per_mol": 0.00}
{"conformer": "2", "shape": "C1-N2-C4-N5 12°; C8-C9-C10-O11 -29°; C9-C10-O11-H23 -62°", "relative_energy_kj_per_mol": 5.92}
{"conformer": "3", "shape": "C1-N2-C4-N5 116°; C8-C9-C10-O11 26°; C9-C10-O11-H23 -178°", "relative_energy_kj_per_mol": 9.74}
{"conformer": "4", "shape": "C1-N2-C4-N5 101°; C8-C9-C10-O11 -3°; C9-C10-O11-H23 -77°", "relative_energy_kj_per_mol": 13.60}